## Isomers (computed, isolated molecules, 298.15 K)

### C9H7F3O2S (±1 kJ/mol)

isomer	enthalpy above the lowest of these (kJ/mol)
O=C[C@H](/C=C\OC(F)(F)F)c1cccs1	0
O=C[C@H](/C=C/OC(F)(F)F)c1cccs1	2

### C11H10ClNO3 (±3 kJ/mol)

isomer	enthalpy above the lowest of these (kJ/mol)
COC(=O)CC(=O)/N=C/c1ccc(Cl)cc1	0
O=C(/C=C/CCl)Cc1ccc([N+](=O)[O-])cc1	302
C=C(CO/C=C\Cl)c1ccc([N+](=O)[O-])cc1	402

### C11H20O2Si (±3 kJ/mol)

isomer	enthalpy above the lowest of these (kJ/mol)
C[Si](C)(C)[C@H]1C=CCC[C@@H]1CC(=O)O	0
C[Si](C)(C)[C@H]1CCC=C[C@@H]1CC(=O)O	8
CC(=O)O[C@H]1CCC=C[C@@H]1[Si](C)(C)C	21
COC(=O)[C@H]1CCC=C[C@@H]1[Si](C)(C)C	42

### C10H10F3NO4 (±3 kJ/mol)

isomer	enthalpy above the lowest of these (kJ/mol)
Cc1cc(N)c(OC(F)(F)F)cc1OCC(=O)O	0
COc1ccc([C@H](NOC(F)(F)F)C(=O)O)cc1	152
O=[N+]([O-])c1ccc([C@H](O)[C@H](O)CC(F)(F)F)cc1	260
CO[C@](O)(Cc1ccc([N+](=O)[O-])cc1)C(F)(F)F	296

### C6H11NO4 (±0.9 kJ/mol)

isomer	enthalpy above the lowest of these (kJ/mol)
C=CC[C@H](O)[C@@H](O)C[N+](=O)[O-]	0
C=CC[C@H](O)[C@H](O)C[N+](=O)[O-]	1

### C6H10O2S (±1.7 kJ/mol)

isomer	enthalpy above the lowest of these (kJ/mol)
CO[C@H]1CC[C@H](S)C1=O	0
C=C[C@H](O)CC(=O)CS	14
C/C(=C\[C@H]1CO1)[S@@](C)=O	181

### C11H13N3OS2 (±3 kJ/mol)

isomer	enthalpy above the lowest of these (kJ/mol)
CN(c1ccsc1O)[C@H]1CCc2nsnc2C1	0
c1cc2c(o1)[C@H](CCc1nnsn1)CSCC2	56

### C16H25NSi (±1.2 kJ/mol)

isomer	enthalpy above the lowest of these (kJ/mol)
C=C[C@@H](C[C@@H](C=C)[Si](C)(C)C)c1ccc(N)cc1	0
C=C[C@H](C[C@@H](C=C)[Si](C)(C)C)c1ccc(N)cc1	4